# Calculated enthalpies of homolysis (gas phase, 298.15 K, ±2 kJ/mol)

## CC(C)(C)c1cc(C2CCC2)[nH]n1

| bond | radicals formed | enthalpy of homolysis (kJ/mol) |
| --- | --- | --- |
| C-C | methyl radical ([CH3]) + C[C](C)c1cc(C2CCC2)[nH]n1 | 324 |
| C-H | CC(C)(C)c1cc([C]2CCC2)[nH]n1 + hydrogen atom ([H]) | 364 |
| C-H | CC(C)(C)c1cc(C2C[CH]C2)[nH]n1 + hydrogen atom ([H]) | 420 |
| C-H | CC(C)(C)c1cc(C2[CH]CC2)[nH]n1 + hydrogen atom ([H]) | 421 |
| N-H | CC(C)(C)C1=N[N]C(C2CCC2)=C1 + hydrogen atom ([H]) | 423 |
| C-H | [CH2]C(C)(C)c1cc(C2CCC2)[nH]n1 + hydrogen atom ([H]) | 429 |
| C-C | tert-butyl radical (C[C](C)C) + [c]1cc(C2CCC2)[nH]n1 | 441 |
| C-C | CC(C)(C)c1c[c][nH]n1 + [CH]1CCC1 | 465 |
| C-H | CC(C)(C)c1[c]c(C2CCC2)[nH]n1 + hydrogen atom ([H]) | 500 |

## N#CCCCCON=O

| bond | radicals formed | enthalpy of homolysis (kJ/mol) |
| --- | --- | --- |
| N-O | N#CCCCC[O] + [N]=O | 173 |
| C-O | [CH2]CCCC#N + [O]N=O | 251 |
| C-C | [CH2]C#N + [CH2]CCON=O | 350 |
| C-C | [CH2]CCC#N + [CH2]ON=O | 369 |
| C-C | [CH2]CC#N + [CH2]CON=O | 384 |
| C-H | N#C[CH]CCCON=O + hydrogen atom ([H]) | 390 |
| C-H | N#CCCC[CH]ON=O + hydrogen atom ([H]) | 402 |
| C-H | N#CCC[CH]CON=O + hydrogen atom ([H]) | 420 |
| C-H | N#CC[CH]CCON=O + hydrogen atom ([H]) | 421 |
| C-C | [C]#N + [CH2]CCCON=O | 508 |

## CSc1cccc(S(=O)(=O)NCC(C)C)c1

| bond | radicals formed | enthalpy of homolysis (kJ/mol) |
| --- | --- | --- |
| C-S | methyl radical ([CH3]) + CC(C)CNS(=O)(=O)c1cccc([S])c1 | 289 |
| N-S | CSc1cccc([S](=O)=O)c1 + CC(C)C[NH] | 312 |
| C-C | [CH2]NS(=O)(=O)c1cccc(SC)c1 + isopropyl radical (C[CH]C) | 352 |
| C-S | CSc1c[c]ccc1 + CC(C)CN[S](=O)=O | 355 |
| C-S | C[S] + CC(C)CNS(=O)(=O)c1c[c]ccc1 | 365 |
| C-C | C[CH]CNS(=O)(=O)c1cccc(SC)c1 + methyl radical ([CH3]) | 373 |
| C-N | CSc1cccc(S([NH])(=O)=O)c1 + [CH2]C(C)C | 379 |
| C-H | [CH2]Sc1cccc(S(=O)(=O)NCC(C)C)c1 + hydrogen atom ([H]) | 395 |
| C-H | CSc1cccc(S(=O)(=O)N[CH]C(C)C)c1 + hydrogen atom ([H]) | 398 |
| C-H | CSc1cccc(S(=O)(=O)NC[C](C)C)c1 + hydrogen atom ([H]) | 407 |
| C-H | [CH2]C(C)CNS(=O)(=O)c1cccc(SC)c1 + hydrogen atom ([H]) | 427 |
| N-H | CSc1cccc(S(=O)(=O)[N]CC(C)C)c1 + hydrogen atom ([H]) | 428 |
| C-H | CSc1c[c]cc(S(=O)(=O)NCC(C)C)c1 + hydrogen atom ([H]) | 473 |
| C-H | CSc1[c]ccc(S(=O)(=O)NCC(C)C)c1 + hydrogen atom ([H]) | 475 |
| C-H | CSc1[c]c(S(=O)(=O)NCC(C)C)ccc1 + hydrogen atom ([H]) | 476 |
| C-H | CSc1cc[c]c(S(=O)(=O)NCC(C)C)c1 + hydrogen atom ([H]) | 481 |

## C=CCC1C=CNC=C1

| bond | radicals formed | enthalpy of homolysis (kJ/mol) |
| --- | --- | --- |
| C-C | allyl radical ([CH2]C=C) + [CH]1C=CNC=C1 | 196 |
| C-H | C=CC[C]1C=CNC=C1 + hydrogen atom ([H]) | 300 |
| N-H | C=CCC1C=C[N]C=C1 + hydrogen atom ([H]) | 340 |
| C-H | C=C[CH]C1C=CNC=C1 + hydrogen atom ([H]) | 360 |
| C-C | vinyl radical ([CH]=C) + [CH2]C1C=CNC=C1 | 423 |
| C-H | C=[C]CC1C=CNC=C1 + hydrogen atom ([H]) | 450 |
| C-H | [CH]=CCC1C=CNC=C1 + hydrogen atom ([H]) | 465 |
| C-H | C=CCC1C=[C]NC=C1 + hydrogen atom ([H]) | 466 |
| C-H | C=CCC1[C]=CNC=C1 + hydrogen atom ([H]) | 474 |

## CC(=O)Nc1cc(P(C)C)no1

| bond | radicals formed | enthalpy of homolysis (kJ/mol) |
| --- | --- | --- |
| C-P | C[P]c1cc(NC(C)=O)on1 + methyl radical ([CH3]) | 300 |
| C-N | acetyl radical (C[C]=O) + CP(C)c1cc([NH])on1 | 330 |
| C-C | methyl radical ([CH3]) + CP(C)c1cc(N[C]=O)on1 | 377 |
| C-P | CC(=O)Nc1c[c]no1 + C[P]C | 379 |
| N-H | CC(=O)[N]c1cc(P(C)C)no1 + hydrogen atom ([H]) | 395 |
| C-H | [CH2]C(=O)Nc1cc(P(C)C)no1 + hydrogen atom ([H]) | 409 |
| C-H | [CH2]P(C)c1cc(NC(C)=O)on1 + hydrogen atom ([H]) | 411 |
| C-N | CC([NH])=O + CP(C)c1c[c]on1 | 491 |
| C-H | CC(=O)Nc1[c]c(P(C)C)no1 + hydrogen atom ([H]) | 512 |

## C#CC1CCC(C#N)CC1

| bond | radicals formed | enthalpy of homolysis (kJ/mol) |
| --- | --- | --- |
| C-H | C#C[C]1CCC(C#N)CC1 + hydrogen atom ([H]) | 367 |
| C-H | C#CC1CC[C](C#N)CC1 + hydrogen atom ([H]) | 378 |
| C-H | C#CC1[CH]CC(C#N)CC1 + hydrogen atom ([H]) | 419 |
| C-H | C#CC1C[CH]C(C#N)CC1 + hydrogen atom ([H]) | 421 |
| C-C | C#CC1CC[CH]CC1 + [C]#N | 503 |
| C-C | [C]#C + N#CC1CC[CH]CC1 | 519 |
| C-H | [C]#CC1CCC(C#N)CC1 + hydrogen atom ([H]) | 554 |